## Electron affinities of radicals (computed, gas phase, 298.15 K, from a machine-learned potential, ±2 kJ/mol)

| radical | anion | electron affinity (kJ/mol) |
| --- | --- | --- |
| [CH2]C(=O)C1CCN(N(C)C)C(=O)C1 | [CH2-]C(=O)C1CCN(N(C)C)C(=O)C1 | 217.5 |
| CC(=O)[C]1CCN(N(C)C)C(=O)C1 | CC(=O)[C-]1CCN(N(C)C)C(=O)C1 | 180.9 |
| CC(=O)C1[CH]C(=O)N(N(C)C)CC1 | CC(=O)C1[CH-]C(=O)N(N(C)C)CC1 | 188.9 |
| [NH]Cc1ccccc1C(F)(F)F | [NH-]Cc1ccccc1C(F)(F)F | 114.3 |
| [O]C(=O)CCOCOc1ccccc1 | O=C([O-])CCOCOc1ccccc1 | 355.0 |
| O=C(O)[CH]COCOc1ccccc1 | O=C(O)[CH-]COCOc1ccccc1 | 218.8 |
| [CH2]C(=O)c1ccnc(O)c1 | [CH2-]C(=O)c1ccnc(O)c1 | 227.8 |
| CC(=O)c1ccnc([O])c1 | CC(=O)c1ccnc([O-])c1 | 293.3 |
| [CH2]C(=O)OCNC(=O)C(N)Cc1ccccc1 | [CH2-]C(=O)OCNC(=O)C(N)Cc1ccccc1 | 217.7 |
| CC(=O)OC[N]C(=O)C(N)Cc1ccccc1 | CC(=O)OC[N-]C(=O)C(N)Cc1ccccc1 | 319.2 |
| CC(=O)OCNC(=O)[C](N)Cc1ccccc1 | CC(=O)OCNC(=O)[C-](N)Cc1ccccc1 | 144.1 |
| CC(=O)OCNC(=O)C([NH])Cc1ccccc1 | CC(=O)OCNC(=O)C([NH-])Cc1ccccc1 | 178.7 |
| C=CC1[CH]C(=O)N([N+](=O)[O-])CC1 | C=CC1[CH-]C(=O)N([N+](=O)[O-])CC1 | 233.5 |
| [C]#CCCC(=S)OC | [C-]#CCCC(=S)OC | 297.9 |